Effects of one substituent, computed (gas phase, 298.15 K, ±0.5 kcal/mol)

Bond dissociation enthalpy:

substituent: molecule, product, bond dissociation enthalpy (kcal/mol)
ethynyl: C#Cc1ccc(SC)[nH]1, C#Cc1[c]cc(SC)[nH]1 + [H], 119.9
H: CSc1ccc[nH]1, CSc1c[c]c[nH]1 + [H], 119.2
carboxy: CSc1ccc(C(=O)O)[nH]1, CSc1c[c]c(C(=O)O)[nH]1 + [H], 120.0
methyl: CSc1ccc(C)[nH]1, CSc1c[c]c(C)[nH]1 + [H], 119.1
vinyl: C=Cc1ccc(SC)[nH]1, C=Cc1[c]cc(SC)[nH]1 + [H], 119.2
methylthio: CSc1ccc(SC)[nH]1, CSc1[c]cc(SC)[nH]1 + [H], 119.4
formyl: CSc1ccc(C=O)[nH]1, CSc1c[c]c(C=O)[nH]1 + [H], 119.5
acetoxy: CSc1ccc(OC(C)=O)[nH]1, CSc1c[c]c(OC(C)=O)[nH]1 + [H], 120.5
dimethylamino: CSc1ccc(N(C)C)[nH]1, CSc1c[c]c(N(C)C)[nH]1 + [H], 119.1
trifluoromethyl: CSc1ccc(C(F)(F)F)[nH]1, CSc1c[c]c(C(F)(F)F)[nH]1 + [H], 120.3
nitro: CSc1ccc([N+](=O)[O-])[nH]1, CSc1c[c]c([N+](=O)[O-])[nH]1 + [H], 121.3
ethyl: CCc1ccc(SC)[nH]1, CCc1[c]cc(SC)[nH]1 + [H], 116.8
hydroxymethyl: CSc1ccc(CO)[nH]1, CSc1c[c]c(CO)[nH]1 + [H], 119.0
isopropyl: CSc1ccc(C(C)C)[nH]1, CSc1c[c]c(C(C)C)[nH]1 + [H], 118.7
carbamoyl: CSc1ccc(C(N)=O)[nH]1, CSc1c[c]c(C(N)=O)[nH]1 + [H], 118.3
bromo: CSc1ccc(Br)[nH]1, CSc1c[c]c(Br)[nH]1 + [H], 120.4
acetamido: CSc1ccc(NC(C)=O)[nH]1, CSc1c[c]c(NC(C)=O)[nH]1 + [H], 119.6
acetyl: CSc1ccc(C(C)=O)[nH]1, CSc1c[c]c(C(C)=O)[nH]1 + [H], 118.9
cyano: CSc1ccc(C#N)[nH]1, CSc1c[c]c(C#N)[nH]1 + [H], 120.4
tert-butyl: CSc1ccc(C(C)(C)C)[nH]1, CSc1c[c]c(C(C)(C)C)[nH]1 + [H], 118.6

cyclopropyl: NCCC(O)CC1CC1, NCCC([O])CC1CC1 + [H], 107.6
phenyl: NCCC(O)Cc1ccccc1, NCCC([O])Cc1ccccc1 + [H], 108.4
aminomethyl: NCCC(O)CCN, NCCC([O])CCN + [H], 108.7
dimethylamino: CN(C)CC(O)CCN, CN(C)CC([O])CCN + [H], 107.3
nitrooxy: NCCC(O)CO[N+](=O)[O-], NCCC([O])CO[N+](=O)[O-] + [H], 108.6
hydroxy: NCCC(O)CO, NCCC([O])CO + [H], 108.2
chloro: NCCC(O)CCl, NCCC([O])CCl + [H], 109.1
hydroperoxy: NCCC(O)COO, NCCC([O])COO + [H], 104.9
vinyl: C=CCC(O)CCN, C=CCC([O])CCN + [H], 107.2
cyano: N#CCC(O)CCN, N#CCC([O])CCN + [H], 108.9
dimethylphosphoryl: CP(C)(=O)CC(O)CCN, CP(C)(=O)CC([O])CCN + [H], 108.8
mercapto: NCCC(O)CS, NCCC([O])CS + [H], 109.6
hydroxymethyl: NCCC(O)CCO, NCCC([O])CCO + [H], 107.7
tert-butyl: CC(C)(C)CC(O)CCN, CC(C)(C)CC([O])CCN + [H], 107.9
acetyl: CC(=O)CC(O)CCN, CC(=O)CC([O])CCN + [H], 108.3
nitro: NCCC(O)C[N+](=O)[O-], NCCC([O])C[N+](=O)[O-] + [H], 109.1
methylsulfonyl: CS(=O)(=O)CC(O)CCN, CS(=O)(=O)CC([O])CCN + [H], 110.5
methyl: CCC(O)CCN, CCC([O])CCN + [H], 108.6
acetamido: CC(=O)NCC(O)CCN, CC(=O)NCC([O])CCN + [H], 109.0
ethynyl: C#CCC(O)CCN, C#CCC([O])CCN + [H], 108.1

Proton affinity:

substituent: molecule, product, proton affinity (kcal/mol)
bromo: O=C(OCBr)OCc1ccco1, [OH+]=C(OCBr)OCc1ccco1, 198.3
H: COC(=O)OCc1ccco1, COC(=[OH+])OCc1ccco1, 203.0
hydroxymethyl: O=C(OCCO)OCc1ccco1, OCCOC(=[OH+])OCc1ccco1, 210.3
methylthio: CSCOC(=O)OCc1ccco1, CSCOC(=[OH+])OCc1ccco1, 206.1
4-fluorophenyl: O=C(OCc1ccc(F)cc1)OCc1ccco1, [OH+]=C(OCc1ccc(F)cc1)OCc1ccco1, 205.2
dimethylphosphino: CP(C)COC(=O)OCc1ccco1, CP(C)COC(=[OH+])OCc1ccco1, 205.8